Bond strengths (computed, isolated molecules, 298.15 K, machine-learned potential, ±0.5 kcal/mol):

**C=CC=CC=CC(=O)O**

| bond | radicals formed | bond dissociation enthalpy (kcal/mol) |
| --- | --- | --- |
| C-H | C=[C]C=CC=CC(=O)O + hydrogen atom, [H] | 96.0 |
| C-H | C=CC=C[C]=CC(=O)O + hydrogen atom, [H] | 99.3 |
| C-H | C=CC=[C]C=CC(=O)O + hydrogen atom, [H] | 102.2 |
| C-H | C=C[C]=CC=CC(=O)O + hydrogen atom, [H] | 104.3 |
| C-C | [CH]=CC=CC=C + O=[C]O | 106.7 |
| C-O | C=CC=CC=C[C]=O + hydroxyl radical, [OH] | 108.6 |
| O-H | C=CC=CC=CC([O])=O + hydrogen atom, [H] | 109.5 |
| C-H | [CH]=CC=CC=CC(=O)O + hydrogen atom, [H] | 112.0 |
| C-H | C=CC=CC=[C]C(=O)O + hydrogen atom, [H] | 113.5 |
| C-C | vinyl radical, [CH]=C + [CH]=CC=CC(=O)O | 118.2 |
| C-C | [CH]=CC=C + [CH]=CC(=O)O | 120.5 |

**N=C(O)Cc1cccs1**

| bond | radicals formed | bond dissociation enthalpy (kcal/mol) |
| --- | --- | --- |
| C-C | N=[C]O + [CH2]c1cccs1 | 80.9 |
| C-H | N=C(O)[CH]c1cccs1 + hydrogen atom, [H] | 82.9 |
| N-H | [N]=C(O)Cc1cccs1 + hydrogen atom, [H] | 100.7 |
| C-C | [CH2]C(=N)O + [c]1cccs1 | 101.7 |
| O-H | N=C([O])Cc1cccs1 + hydrogen atom, [H] | 101.9 |
| C-O | N=[C]Cc1cccs1 + hydroxyl radical, [OH] | 109.8 |
| C-H | N=C(O)Cc1[c]ccs1 + hydrogen atom, [H] | 115.6 |
| C-H | N=C(O)Cc1c[c]cs1 + hydrogen atom, [H] | 115.6 |
| C-H | N=C(O)Cc1cc[c]s1 + hydrogen atom, [H] | 117.8 |

**CC=C=CS(C)=O**

| bond | radicals formed | bond dissociation enthalpy (kcal/mol) |
| --- | --- | --- |
| C-S | [CH]=C=CC + C[S]=O | 42.1 |
| C-S | CC=C=C[S]=O + methyl radical, [CH3] | 51.4 |
| C-C | methyl radical, [CH3] + [CH]=C=CS(C)=O | 80.3 |
| C-H | C[C]=C=CS(C)=O + hydrogen atom, [H] | 86.8 |
| C-H | [CH2]C=C=CS(C)=O + hydrogen atom, [H] | 88.7 |
| C-H | CC=C=[C]S(C)=O + hydrogen atom, [H] | 92.7 |
| C-H | [CH2]S(=O)C=C=CC + hydrogen atom, [H] | 101.7 |

**Oc1cocc1C1CC1**

| bond | radicals formed | bond dissociation enthalpy (kcal/mol) |
| --- | --- | --- |
| O-H | [O]c1cocc1C1CC1 + hydrogen atom, [H] | 79.6 |
| C-H | Oc1cocc1[C]1CC1 + hydrogen atom, [H] | 98.3 |
| C-H | Oc1cocc1C1[CH]C1 + hydrogen atom, [H] | 109.4 |
| C-O | hydroxyl radical, [OH] + [c]1cocc1C1CC1 | 113.3 |
| C-H | Oc1co[c]c1C1CC1 + hydrogen atom, [H] | 119.3 |
| C-C | Oc1[c]coc1 + [CH]1CC1 | 120.5 |
| C-H | Oc1[c]occ1C1CC1 + hydrogen atom, [H] | 121.2 |